**Conformers (computed, isolated molecules, atoms numbered as in the SMILES, hydrogens last, ±0.4 kJ/mol)**

C#C[C@]12CCCC[C@@H]1[C@H](C(N)=O)[C@H](OC(F)(F)F)N2

conformer	shape	relative energy (kJ/mol)
1	C8-C9-C10-N11 -43°; C9-C10-N11-H31 -22°; C9-C13-O14-C15 157°; C13-O14-C15-F16 58°; C2 on C3 axial; N19 on C3 equatorial; C9 on C8 equatorial	0.0
2	C8-C9-C10-N11 -70°; C9-C10-N11-H31 180°; C9-C13-O14-C15 101°; C13-O14-C15-F16 67°; C2 on C3 axial; N19 on C3 equatorial; C9 on C8 equatorial; hydrogen bond N11-H···O14 2.30 Å	3.1
3	C8-C9-C10-N11 163°; C9-C10-N11-H31 168°; C9-C13-O14-C15 143°; C13-O14-C15-F16 55°; C2 on C3 axial; N19 on C3 equatorial; C9 on C8 equatorial	7.8

C#C[C@]12CCCC[C@H]1[C@H](OC)C[C@H]2B(O)O

conformer	shape	relative energy (kJ/mol)
1	C8-C9-O10-C11 167°; C12-C13-B14-O15 169°; C13-B14-O15-H34 -2°; C13-B14-O16-H35 1°; C2 on C3 axial; C13 on C3 equatorial; C9 on C8 axial	0.0
2	C8-C9-O10-C11 75°; C12-C13-B14-O15 175°; C13-B14-O15-H34 -2°; C13-B14-O16-H35 -179°	6.5
3	C8-C9-O10-C11 167°; C12-C13-B14-O15 -155°; C13-B14-O15-H34 -177°; C13-B14-O16-H35 179°; C2 on C3 axial; C13 on C3 equatorial; C9 on C8 axial	15.9

C#C[C@]12CCCC[C@H]1[C@H](OC)C[C@@H]2B(O)O

conformer	shape	relative energy (kJ/mol)
1	C8-C9-O10-C11 76°; C12-C13-B14-O15 92°; C13-B14-O15-H34 2°; C13-B14-O16-H35 0°; C2 on C3 equatorial; C13 on C3 axial; C9 on C8 equatorial	0.0
2	C8-C9-O10-C11 69°; C12-C13-B14-O15 -37°; C13-B14-O15-H34 -179°; C13-B14-O16-H35 4°; C2 on C3 axial; C13 on C3 equatorial; C9 on C8 axial	3.0
3	C8-C9-O10-C11 174°; C12-C13-B14-O15 -39°; C13-B14-O15-H34 -176°; C13-B14-O16-H35 177°; C2 on C3 axial; C13 on C3 equatorial; C9 on C8 axial	6.4
4	C8-C9-O10-C11 75°; C12-C13-B14-O15 -1°; C13-B14-O15-H34 -179°; C13-B14-O16-H35 179°; C2 on C3 equatorial; C13 on C3 axial; C9 on C8 equatorial	10.6
5	C8-C9-O10-C11 172°; C12-C13-B14-O15 -1°; C13-B14-O15-H34 -179°; C13-B14-O16-H35 179°; C2 on C3 equatorial; C13 on C3 axial; C9 on C8 equatorial	11.3

C#C[C@]12CCCC[C@H]1[C@@H](OC)C[C@H]2B(O)O

conformer	shape	relative energy (kJ/mol)
1	C8-C9-O10-C11 -169°; C12-C13-B14-O15 -9°; C13-B14-O15-H34 -179°; C13-B14-O16-H35 -3°; C2 on C3 axial; C13 on C3 equatorial; C9 on C8 axial	0.0
2	C8-C9-O10-C11 -172°; C12-C13-B14-O15 -4°; C13-B14-O15-H34 -179°; C13-B14-O16-H35 -3°	18.0
3	C8-C9-O10-C11 -170°; C12-C13-B14-O15 176°; C13-B14-O15-H34 -3°; C13-B14-O16-H35 1°	27.5
4	C8-C9-O10-C11 -72°; C12-C13-B14-O15 14°; C13-B14-O15-H34 -177°; C13-B14-O16-H35 179°; C2 on C3 equatorial; C13 on C3 axial; C9 on C8 equatorial	32.3
5	C8-C9-O10-C11 -173°; C12-C13-B14-O15 15°; C13-B14-O15-H34 -178°; C13-B14-O16-H35 180°; C2 on C3 equatorial; C13 on C3 axial; C9 on C8 equatorial	33.9

C#C[C@]12CCCC[C@@H]1[C@H](OC)C[C@H]2B(O)O

conformer	shape	relative energy (kJ/mol)
1	C8-C9-O10-C11 171°; C12-C13-B14-O15 -156°; C13-B14-O15-H34 -1°; C13-B14-O16-H35 -180°; C2 on C3 axial; C13 on C3 equatorial; C9 on C8 equatorial	0.0
2	C8-C9-O10-C11 172°; C12-C13-B14-O15 -160°; C13-B14-O15-H34 180°; C13-B14-O16-H35 -1°; C2 on C3 axial; C13 on C3 equatorial; C9 on C8 equatorial	4.9
3	C8-C9-O10-C11 92°; C12-C13-B14-O15 -150°; C13-B14-O15-H34 -180°; C13-B14-O16-H35 -179°; C2 on C3 axial; C13 on C3 equatorial; C9 on C8 equatorial	17.6
4	C8-C9-O10-C11 91°; C12-C13-B14-O15 -140°; C13-B14-O15-H34 0°; C13-B14-O16-H35 -179°	27.3

C#C[C@]12CCCC[C@H]1C[C@H](C=C)N(/C=N/C1CC1)CC2

conformer	shape	relative energy (kJ/mol)
1	C9-C10-C11-C12 -127°; C10-N13-C14-N15 -2°; C14-N15-C16-C17 -146°; C2 on C3 equatorial; C20 on C3 axial; C9 on C8 equatorial	0.0
2	C9-C10-C11-C12 3°; C10-N13-C14-N15 173°; C14-N15-C16-C17 -147°; C2 on C3 equatorial; C20 on C3 axial; C9 on C8 equatorial	2.6
3	C9-C10-C11-C12 -130°; C10-N13-C14-N15 173°; C14-N15-C16-C17 112°; C2 on C3 equatorial; C20 on C3 axial; C9 on C8 equatorial	3.9
4	C9-C10-C11-C12 -126°; C10-N13-C14-N15 -1°; C14-N15-C16-C17 -37°; C2 on C3 equatorial; C20 on C3 axial; C9 on C8 equatorial	7.3